Calculated bond lengths and angles (isolated molecules, atoms numbered as in the SMILES, hydrogens last)

NC/C=C/O:

bond,length (Å)
N1-C2,1.464
C2-C3,1.493
C3=C4,1.332
C4-O5,1.362

angle,value (degrees)
N1-C2-C3,110.0
C2-C3-C4,122.4
C3-C4-O5,126.4

NC/C=C\O:

bond,length (Å)
N1-C2,1.473
C2-C3,1.501
C3=C4,1.339
C4-O5,1.351

angle,value (degrees)
N1-C2-C3,110.9
C2-C3-C4,124.1
C3-C4-O5,126.0

NC[C@@H]1C[C@H]1N:

bond,length (Å)
N1-C2,1.461
C2-C3,1.506
C3-C4,1.505
C4-C5,1.502
C5-N6,1.438
C5-C3,1.499

angle,value (degrees)
N1-C2-C3,115.5
C2-C3-C4,119.6
C2-C3-C5,119.6
C4-C3-C5,60.0
C3-C4-C5,59.8
C4-C5-N6,116.3
C4-C5-C3,60.2
N6-C5-C3,117.1

O=C(CCO)C(=O)C1CC1:

bond,length (Å)
O1=C2,1.214
C2-C3,1.501
C3-C4,1.517
C4-O5,1.414
C2-C6,1.538
C6=O7,1.214
C6-C8,1.471
C8-C9,1.517
C9-C10,1.482
C10-C8,1.517

angle,value (degrees)
O1-C2-C3,123.7
O1-C2-C6,119.7
C3-C2-C6,116.7
C2-C3-C4,112.2
C3-C4-O5,112.3
C2-C6-O7,118.8
C2-C6-C8,117.2
O7-C6-C8,124.1
C6-C8-C9,116.1
C6-C8-C10,116.3
C9-C8-C10,58.5
C8-C9-C10,60.8
C9-C10-C8,60.8